Conformers, computed (gas phase, atoms numbered as in the SMILES, hydrogens last, ±0.4 kJ/mol)

C=C(C)CC(=O)C(=O)OC:

| conformer | shape | relative energy (kJ/mol) |
| --- | --- | --- |
| 1 | C1-C2-C4-C5 99°; C2-C4-C5-O6 99°; C4-C5-C7-O8 -27°; C5-C7-O9-C10 179° | 0.00 |
| 2 | C1-C2-C4-C5 -111°; C2-C4-C5-O6 2°; C4-C5-C7-O8 4°; C5-C7-O9-C10 179° | 2.25 |
| 3 | C1-C2-C4-C5 28°; C2-C4-C5-O6 -114°; C4-C5-C7-O8 28°; C5-C7-O9-C10 -179° | 2.62 |
| 4 | C1-C2-C4-C5 -110°; C2-C4-C5-O6 -119°; C4-C5-C7-O8 -129°; C5-C7-O9-C10 -180° | 5.68 |
| 5 | C1-C2-C4-C5 -116°; C2-C4-C5-O6 93°; C4-C5-C7-O8 -18°; C5-C7-O9-C10 179° | 6.08 |

C=C(C)CC(=O)C(C)(C)C:

| conformer | shape | relative energy (kJ/mol) |
| --- | --- | --- |
| 1 | C1-C2-C4-C5 -119°; C2-C4-C5-O6 -75°; C4-C5-C7-C8 -172° | 0.00 |
| 2 | C1-C2-C4-C5 -115°; C2-C4-C5-O6 18°; C4-C5-C7-C8 -164° | 0.13 |
| 3 | C1-C2-C4-C5 -122°; C2-C4-C5-O6 -100°; C4-C5-C7-C8 27° | 1.06 |
| 4 | C1-C2-C4-C5 21°; C2-C4-C5-O6 -85°; C4-C5-C7-C8 -45° | 2.90 |
| 5 | C1-C2-C4-C5 15°; C2-C4-C5-O6 -82°; C4-C5-C7-C8 -49° | 3.03 |

C=C(C)CC(=O)CC:

| conformer | shape | relative energy (kJ/mol) |
| --- | --- | --- |
| 1 | C1-C2-C4-C5 -107°; C2-C4-C5-O6 -88°; C4-C5-C7-C8 -171° | 0.00 |
| 2 | C1-C2-C4-C5 -111°; C2-C4-C5-O6 -92°; C4-C5-C7-C8 -172° | 0.09 |
| 3 | C1-C2-C4-C5 -112°; C2-C4-C5-O6 2°; C4-C5-C7-C8 -178° | 2.74 |
| 4 | C1-C2-C4-C5 15°; C2-C4-C5-O6 -97°; C4-C5-C7-C8 -170° | 4.58 |
| 5 | C1-C2-C4-C5 -111°; C2-C4-C5-O6 -95°; C4-C5-C7-C8 83° | 5.05 |

C=C(C)CC(=O)CC(=O)O:

| conformer | shape | relative energy (kJ/mol) |
| --- | --- | --- |
| 1 | C1-C2-C4-C5 -108°; C2-C4-C5-O6 -98°; C4-C5-C7-C8 -158°; C5-C7-C8-O9 161°; C7-C8-O10-H20 7°; hydrogen bond O10-H···O6 1.75 Å | 0.00 |
| 2 | C1-C2-C4-C5 -111°; C2-C4-C5-O6 -101°; C4-C5-C7-C8 73°; C5-C7-C8-O9 -7°; C7-C8-O10-H20 -180° | 1.31 |
| 3 | C1-C2-C4-C5 -114°; C2-C4-C5-O6 13°; C4-C5-C7-C8 78°; C5-C7-C8-O9 -10°; C7-C8-O10-H20 180° | 3.45 |
| 4 | C1-C2-C4-C5 -110°; C2-C4-C5-O6 2°; C4-C5-C7-C8 -179°; C5-C7-C8-O9 180°; C7-C8-O10-H20 0°; hydrogen bond O10-H···O6 1.73 Å | 3.65 |

C=C(C)CC(=O)Cc1ccccc1:

| conformer | shape | relative energy (kJ/mol) |
| --- | --- | --- |
| 1 | C1-C2-C4-C5 -114°; C2-C4-C5-O6 -124°; C4-C5-C7-C8 -97°; C5-C7-C8-C9 118° | 0.00 |
| 2 | C1-C2-C4-C5 -115°; C2-C4-C5-O6 -110°; C4-C5-C7-C8 65°; C5-C7-C8-C9 63° | 0.01 |
| 3 | C1-C2-C4-C5 -109°; C2-C4-C5-O6 -96°; C4-C5-C7-C8 74°; C5-C7-C8-C9 65° | 0.39 |
| 4 | C1-C2-C4-C5 116°; C2-C4-C5-O6 -16°; C4-C5-C7-C8 -78°; C5-C7-C8-C9 112° | 2.02 |

C=C(C)CC(=O)OC:

| conformer | shape | relative energy (kJ/mol) |
| --- | --- | --- |
| 1 | C1-C2-C4-C5 -114°; C2-C4-C5-O6 5°; C4-C5-O7-C8 -179° | 0.00 |
| 2 | C1-C2-C4-C5 -107°; C2-C4-C5-O6 -78°; C4-C5-O7-C8 -177° | 0.27 |
| 3 | C1-C2-C4-C5 115°; C2-C4-C5-O6 -76°; C4-C5-O7-C8 -178° | 2.63 |
| 4 | C1-C2-C4-C5 -6°; C2-C4-C5-O6 87°; C4-C5-O7-C8 177° | 3.51 |
| 5 | C1-C2-C4-C5 -126°; C2-C4-C5-O6 -93°; C4-C5-O7-C8 4° | 30.65 |